Distorted molecules, calculated positions (Å) and forces (kcal/mol/Å, ±0.2). Atoms in the order of the SMILES, hydrogens last

**C/N=C(\CC#N)COc1ccccc1**

Energy above the relaxed shape: 8.3 kcal/mol

26
positions, forces
C -2.270 -2.401 0.666 -119.9 64.8 -11.4
N -2.082 -1.197 -0.131 -1.3 2.5 -1.0
C -1.552 -0.181 0.411 -0.4 0.0 -0.7
C -1.037 -0.106 1.842 -0.2 0.1 0.4
C -2.130 0.138 2.781 -0.4 0.0 0.2
N -3.016 0.324 3.501 0.2 0.1 0.0
C -1.450 1.089 -0.400 0.0 -0.2 0.3
O -0.223 1.769 -0.209 0.2 0.2 0.1
C 0.908 1.177 -0.703 -0.8 -0.8 -0.4
C 2.101 1.834 -0.403 -0.1 0.9 0.4
C 3.304 1.324 -0.861 0.9 -0.4 -0.4
C 3.330 0.155 -1.620 0.7 0.2 0.2
C 2.140 -0.491 -1.912 -0.3 -0.7 -0.3
C 0.919 0.008 -1.458 0.5 0.8 0.5
H -1.434 -2.867 0.754 126.1 -69.4 12.9
H -2.964 -3.056 0.149 -2.5 1.2 0.0
H -2.663 -2.195 1.663 -2.3 0.9 -0.4
H -0.541 -1.035 2.115 0.3 0.0 0.1
H -0.315 0.705 1.924 0.1 -0.1 0.0
H -1.634 0.855 -1.448 0.1 0.1 -0.1
H -2.211 1.791 -0.057 0.2 -0.1 -0.1
H 2.059 2.742 0.182 0.0 -0.1 -0.1
H 4.224 1.841 -0.628 -0.4 -0.2 0.0
H 4.270 -0.242 -1.976 -0.4 0.1 0.0
H 2.146 -1.399 -2.500 0.1 0.3 0.1
H 0.007 -0.518 -1.693 -0.5 -0.2 -0.1

Bond to hydrogen, length, relaxed length, force on H away from its neighbour:
C1–H15 0.961 1.092 144.5
C1–H16 1.085 1.085 0.9
C1–H17 1.091 1.091 0.6
C4–H18 1.088 1.088 0.2
C4–H19 1.089 1.089 0.0
C7–H20 1.089 1.089 0.1
C7–H21 1.091 1.091 -0.2
C10–H22 1.081 1.081 -0.1
C11–H23 1.081 1.081 -0.4
C12–H24 1.081 1.081 -0.4
C13–H25 1.082 1.082 -0.3
C14–H26 1.079 1.079 0.5

**CN(C)C(=O)CF**

Energy above the relaxed shape: 115.5 kcal/mol

15
positions, forces
C 1.592 -0.159 1.125 71.3 -66.2 -134.3
N 0.382 -0.138 0.188 -16.1 -17.9 85.7
C -0.675 -0.658 1.157 -73.1 488.6 -51.2
C 0.305 0.559 -1.086 -91.7 -96.7 174.5
O 1.303 0.992 -1.421 119.4 79.6 -98.3
C -1.086 0.628 -1.662 22.8 -26.6 -35.1
F -1.706 -0.597 -1.735 -0.4 -26.2 7.9
H 1.865 -1.426 1.400 -22.3 92.7 -11.1
H 1.630 0.516 1.975 -10.8 -2.9 -2.6
H 2.431 0.133 0.240 -34.2 -14.4 70.3
H -1.705 -0.123 0.768 44.0 -51.7 17.2
H -0.643 -1.509 1.165 3.3 -373.4 19.3
H -0.606 0.004 2.118 8.3 -46.9 -30.1
H -0.748 0.756 -2.716 -33.0 36.0 9.0
H -1.788 1.173 -1.026 12.6 26.0 -21.1

Bond to hydrogen, length, relaxed length, force on H away from its neighbour:
C1–H8 1.325 1.090 -95.5
C1–H9 1.086 1.091 -4.2
C1–H10 1.254 1.084 -75.9
C3–H11 1.224 1.083 -65.1
C3–H12 0.852 1.091 373.4
C3–H13 1.169 1.091 -50.8
C6–H14 1.114 1.085 -14.4
C6–H15 1.093 1.091 -7.4